# Conformers (computed, isolated molecules, atoms numbered as in the SMILES, hydrogens last, ±0.1 kcal/mol)

## COC/N=C/C=C/SC

| conformer | shape | ΔE (kcal/mol) |
| --- | --- | --- |
| 1 | C1-O2-C3-N4 -82°; O2-C3-N4-C5 -9°; N4-C5-C6-C7 -180°; C6-C7-S8-C9 176° | 0.00 |
| 2 | C1-O2-C3-N4 -83°; O2-C3-N4-C5 -10°; N4-C5-C6-C7 179°; C6-C7-S8-C9 158° | 0.05 |
| 3 | C1-O2-C3-N4 -180°; O2-C3-N4-C5 -1°; N4-C5-C6-C7 180°; C6-C7-S8-C9 166° | 0.14 |
| 4 | C1-O2-C3-N4 68°; O2-C3-N4-C5 127°; N4-C5-C6-C7 180°; C6-C7-S8-C9 -169° | 0.80 |
| 5 | C1-O2-C3-N4 67°; O2-C3-N4-C5 128°; N4-C5-C6-C7 -179°; C6-C7-S8-C9 166° | 0.80 |

## COC/N=C\C=C\SC

| conformer | shape | ΔE (kcal/mol) |
| --- | --- | --- |
| 1 | C1-O2-C3-N4 65°; O2-C3-N4-C5 174°; N4-C5-C6-C7 179°; C6-C7-S8-C9 -180° | 0.00 |
| 2 | C1-O2-C3-N4 -67°; O2-C3-N4-C5 -61°; N4-C5-C6-C7 -177°; C6-C7-S8-C9 -179° | 0.86 |
| 3 | C1-O2-C3-N4 -67°; O2-C3-N4-C5 -59°; N4-C5-C6-C7 -179°; C6-C7-S8-C9 -170° | 0.89 |

## NC/C=C/OC(F)(F)F

| conformer | shape | ΔE (kcal/mol) |
| --- | --- | --- |
| 1 | H10-N1-C2-C3 73°; N1-C2-C3-C4 9°; C3-C4-O5-C6 179°; C4-O5-C6-F7 -60° | 0.00 |
| 2 | H10-N1-C2-C3 65°; N1-C2-C3-C4 -123°; C3-C4-O5-C6 -176°; C4-O5-C6-F7 -61° | 0.03 |
| 3 | H10-N1-C2-C3 53°; N1-C2-C3-C4 -116°; C3-C4-O5-C6 -179°; C4-O5-C6-F7 60° | 0.13 |
| 4 | H10-N1-C2-C3 -60°; N1-C2-C3-C4 0°; C3-C4-O5-C6 -180°; C4-O5-C6-F7 -180° | 0.54 |
| 5 | H10-N1-C2-C3 66°; N1-C2-C3-C4 -123°; C3-C4-O5-C6 0°; C4-O5-C6-F7 -61° | 1.15 |

15
NC/C=C/OC(F)(F)F conformer 1, 0.00 kcal/mol
N 2.13 -0.58 0.56
C 1.75 -0.62 -0.85
C 0.31 -0.27 -1.04
C -0.46 0.20 -0.07
O -1.79 0.50 -0.35
C -2.51 0.95 0.69
F -2.57 0.06 1.69
F -3.74 1.18 0.27
F -2.02 2.08 1.21
H 1.73 -1.37 1.05
H 3.13 -0.65 0.65
H 2.36 0.11 -1.38
H 1.94 -1.59 -1.32
H -0.12 -0.41 -2.03
H -0.13 0.39 0.93

15
NC/C=C/OC(F)(F)F conformer 2, 0.03 kcal/mol
N 0.70 0.77 2.65
C 1.24 0.15 1.44
C 0.53 0.68 0.24
C -0.10 -0.13 -0.60
O -0.75 0.40 -1.71
C -1.43 -0.49 -2.46
F -0.63 -1.43 -2.98
F -2.00 0.17 -3.45
F -2.37 -1.13 -1.77
H -0.27 0.50 2.77
H 1.21 0.47 3.47
H 2.30 0.43 1.38
H 1.20 -0.94 1.44
H 0.51 1.75 0.08
H -0.14 -1.20 -0.50

15
NC/C=C/OC(F)(F)F conformer 3, 0.13 kcal/mol
N 1.55 -0.19 -2.46
C 1.68 -0.13 -1.01
C 0.50 -0.67 -0.25
C -0.24 0.10 0.53
O -1.33 -0.45 1.20
C -2.04 0.41 1.96
F -2.56 1.41 1.24
F -3.03 -0.25 2.52
F -1.30 0.97 2.92
H 0.68 0.25 -2.75
H 1.49 -1.15 -2.77
H 1.85 0.91 -0.73
H 2.58 -0.68 -0.74
H 0.25 -1.71 -0.36
H -0.07 1.15 0.70

15
NC/C=C/OC(F)(F)F conformer 4, 0.54 kcal/mol
N -1.67 1.51 -1.02
C -0.90 0.59 -1.83
C 0.09 -0.29 -1.12
C 0.30 -0.27 0.18
O 1.25 -1.13 0.74
C 1.39 -1.04 2.07
F 2.32 -1.90 2.44
F 0.26 -1.32 2.73
F 1.77 0.18 2.46
H -2.22 1.02 -0.32
H -1.07 2.16 -0.53
H -0.37 1.16 -2.59
H -1.60 -0.05 -2.37
H 0.67 -0.99 -1.73
H -0.21 0.37 0.88

## NC/C=C\OC(F)(F)F

| conformer | shape | ΔE (kcal/mol) |
| --- | --- | --- |
| 1 | H10-N1-C2-C3 67°; N1-C2-C3-C4 -130°; C3-C4-O5-C6 159°; C4-O5-C6-F7 180° | 0.00 |
| 2 | H10-N1-C2-C3 175°; N1-C2-C3-C4 126°; C3-C4-O5-C6 -177°; C4-O5-C6-F7 -61° | 0.01 |
| 3 | H10-N1-C2-C3 -65°; N1-C2-C3-C4 -129°; C3-C4-O5-C6 168°; C4-O5-C6-F7 -179° | 1.40 |
| 4 | H10-N1-C2-C3 58°; N1-C2-C3-C4 0°; C3-C4-O5-C6 -179°; C4-O5-C6-F7 -180° | 1.99 |
| 5 | H10-N1-C2-C3 57°; N1-C2-C3-C4 102°; C3-C4-O5-C6 -6°; C4-O5-C6-F7 -53° | 5.28 |

15
NC/C=C\OC(F)(F)F conformer 1, 0.00 kcal/mol
N 1.21 -1.24 -2.10
C 1.29 -0.82 -0.70
C 0.02 -1.16 0.00
C -0.70 -0.34 0.75
O -0.26 0.96 1.00
C -1.21 1.83 1.37
F -0.63 3.00 1.56
F -2.16 1.97 0.44
F -1.82 1.47 2.50
H 0.51 -0.68 -2.58
H 2.09 -1.08 -2.56
H 2.11 -1.37 -0.24
H 1.51 0.25 -0.56
H -0.35 -2.17 -0.12
H -1.62 -0.61 1.25

15
NC/C=C\OC(F)(F)F conformer 2, 0.01 kcal/mol
N 0.34 -2.52 -1.02
C -0.47 -1.62 -0.20
C 0.43 -0.82 0.68
C 0.45 0.50 0.77
O -0.42 1.27 0.01
C -0.28 2.60 0.14
F -0.47 3.02 1.39
F -1.17 3.18 -0.64
F 0.94 3.01 -0.22
H -0.26 -3.13 -1.57
H 0.89 -1.99 -1.68
H -1.11 -0.95 -0.78
H -1.12 -2.23 0.41
H 1.14 -1.37 1.29
H 1.12 1.05 1.42

15
NC/C=C\OC(F)(F)F conformer 3, 1.40 kcal/mol
N -2.10 -0.19 -1.69
C -1.47 -0.57 -0.43
C -0.84 0.63 0.20
C 0.41 0.71 0.63
O 1.25 -0.39 0.53
C 2.55 -0.15 0.77
F 3.21 -1.28 0.61
F 2.77 0.30 2.00
F 3.06 0.75 -0.07
H -2.87 0.44 -1.52
H -2.50 -1.01 -2.13
H -2.17 -1.02 0.29
H -0.70 -1.31 -0.63
H -1.45 1.52 0.33
H 0.84 1.58 1.10

15
NC/C=C\OC(F)(F)F conformer 4, 1.99 kcal/mol
N -1.48 -0.66 -1.45
C -0.15 -1.23 -1.60
C 0.93 -0.82 -0.63
C 0.90 0.01 0.40
O -0.25 0.69 0.78
C -0.11 1.51 1.84
F -1.28 2.07 2.08
F 0.79 2.47 1.63
F 0.28 0.85 2.94
H -1.44 0.35 -1.51
H -1.85 -0.87 -0.54
H -0.23 -2.31 -1.55
H 0.21 -1.00 -2.61
H 1.90 -1.27 -0.80
H 1.77 0.21 1.01

## NCCC(=O)CBr

| conformer | shape | ΔE (kcal/mol) |
| --- | --- | --- |
| 1 | H8-N1-C2-C3 166°; N1-C2-C3-C4 64°; C2-C3-C4-O5 8°; C3-C4-C6-Br7 -63° | 0.00 |
| 2 | H8-N1-C2-C3 62°; N1-C2-C3-C4 52°; C2-C3-C4-O5 -134°; C3-C4-C6-Br7 57° | 0.15 |
| 3 | H8-N1-C2-C3 74°; N1-C2-C3-C4 -65°; C2-C3-C4-O5 -9°; C3-C4-C6-Br7 -75° | 0.43 |
| 4 | H8-N1-C2-C3 -74°; N1-C2-C3-C4 -65°; C2-C3-C4-O5 -75°; C3-C4-C6-Br7 63° | 0.67 |
| 5 | H8-N1-C2-C3 -55°; N1-C2-C3-C4 -64°; C2-C3-C4-O5 -14°; C3-C4-C6-Br7 -76° | 0.70 |

15
NCCC(=O)CBr conformer 1, 0.00 kcal/mol
N 1.14 0.58 -1.80
C 1.38 -0.40 -0.75
C 0.56 -0.07 0.48
C -0.92 -0.17 0.23
O -1.39 -0.62 -0.79
C -1.86 0.36 1.30
Br -1.65 -0.64 2.95
H 1.84 0.51 -2.52
H 0.25 0.39 -2.23
H 1.16 -1.43 -1.06
H 2.44 -0.36 -0.48
H 0.80 -0.74 1.31
H 0.78 0.94 0.82
H -2.89 0.24 0.98
H -1.63 1.39 1.54

15
NCCC(=O)CBr conformer 2, 0.15 kcal/mol
N 0.85 1.17 -1.08
C -0.38 1.19 -0.30
C -1.05 -0.18 -0.36
C -0.10 -1.31 -0.01
O -0.03 -2.32 -0.68
C 0.79 -1.16 1.20
Br -0.27 -0.82 2.80
H 0.64 0.97 -2.05
H 1.31 2.07 -1.05
H -1.11 1.94 -0.62
H -0.12 1.42 0.74
H -1.89 -0.21 0.32
H -1.42 -0.39 -1.37
H 1.46 -0.31 1.08
H 1.33 -2.08 1.37

15
NCCC(=O)CBr conformer 3, 0.43 kcal/mol
N -0.51 -1.53 -1.42
C -0.04 -0.17 -1.62
C 0.61 0.34 -0.35
C -0.36 0.47 0.79
O -1.56 0.36 0.65
C 0.21 0.80 2.16
Br 1.04 -0.80 2.88
H -1.34 -1.52 -0.84
H -0.79 -1.94 -2.31
H -0.83 0.53 -1.92
H 0.71 -0.18 -2.41
H 1.42 -0.33 -0.04
H 1.05 1.33 -0.51
H -0.59 1.08 2.84
H 0.99 1.55 2.11

15
NCCC(=O)CBr conformer 4, 0.67 kcal/mol
N 0.78 1.59 -0.26
C -0.19 1.28 0.79
C -0.29 -0.24 0.96
C -0.84 -0.85 -0.31
O -2.02 -0.75 -0.59
C 0.11 -1.52 -1.27
Br 0.94 -3.06 -0.42
H 1.72 1.44 0.09
H 0.72 2.56 -0.52
H -1.17 1.65 0.47
H 0.04 1.73 1.76
H 0.69 -0.65 1.20
H -0.98 -0.47 1.77
H -0.42 -1.88 -2.14
H 0.91 -0.84 -1.54

## CSN1C[C@H](CN)CC1=O

| conformer | shape | ΔE (kcal/mol) |
| --- | --- | --- |
| 1 | C1-S2-N3-C4 100°; C4-C5-C6-N7 64°; C5-C6-N7-H19 71° | 0.00 |
| 2 | C1-S2-N3-C4 96°; C4-C5-C6-N7 59°; C5-C6-N7-H19 68° | 0.02 |
| 3 | C1-S2-N3-C4 -96°; C4-C5-C6-N7 -178°; C5-C6-N7-H19 169° | 0.23 |
| 4 | C1-S2-N3-C4 96°; C4-C5-C6-N7 177°; C5-C6-N7-H19 68° | 0.56 |
| 5 | C1-S2-N3-C4 95°; C4-C5-C6-N7 -63°; C5-C6-N7-H19 160° | 0.56 |